**Electron affinities of radicals, computed (isolated molecules, 298.15 K, from a machine-learned potential, ±0.5 kcal/mol)**

radical,anion,electron affinity (kcal/mol)
C[Si](C)(C)CC(O)C[O],C[Si](C)(C)CC(O)C[O-],57.8